Conformers (calculated, gas phase, atoms numbered as in the SMILES, hydrogens last, from a machine-learned potential, ±0.4 kJ/mol)

CS(=O)(=O)/C=C\[C@@H](C=O)CN:

conformer: shape, energy above the lowest (kJ/mol)
1: C1-S2-C5-C6 110°; C5-C6-C7-C8 83°; C6-C7-C8-O9 126°; C6-C7-C10-N11 -57°; C7-C10-N11-H21 -76°, 0.00
2: C1-S2-C5-C6 -123°; C5-C6-C7-C8 81°; C6-C7-C8-O9 128°; C6-C7-C10-N11 -57°; C7-C10-N11-H21 -77°, 2.10
3: C1-S2-C5-C6 -129°; C5-C6-C7-C8 151°; C6-C7-C8-O9 8°; C6-C7-C10-N11 65°; C7-C10-N11-H21 53°, 2.74
4: C1-S2-C5-C6 85°; C5-C6-C7-C8 91°; C6-C7-C8-O9 116°; C6-C7-C10-N11 172°; C7-C10-N11-H21 -168°, 5.90
5: C1-S2-C5-C6 122°; C5-C6-C7-C8 156°; C6-C7-C8-O9 19°; C6-C7-C10-N11 -54°; C7-C10-N11-H21 62°, 10.54

CS(=O)(=O)/C=C/[C@@H](C=O)OC(F)(F)F:

1: C1-S2-C5-C6 115°; C5-C6-C7-C8 -119°; C6-C7-C8-O9 -78°; C6-C7-O10-C11 154°; C7-O10-C11-F12 175°, 0.00
2: C1-S2-C5-C6 -115°; C5-C6-C7-C8 -122°; C6-C7-C8-O9 -74°; C6-C7-O10-C11 155°; C7-O10-C11-F12 55°, 0.27
3: C1-S2-C5-C6 115°; C5-C6-C7-C8 95°; C6-C7-C8-O9 -75°; C6-C7-O10-C11 155°; C7-O10-C11-F12 -65°, 6.26
4: C1-S2-C5-C6 -114°; C5-C6-C7-C8 97°; C6-C7-C8-O9 -86°; C6-C7-O10-C11 158°; C7-O10-C11-F12 -64°, 7.69

CS(=O)(=O)/C=C\[C@@H](C=O)OC(F)(F)F:

1: C1-S2-C5-C6 -107°; C5-C6-C7-C8 78°; C6-C7-C8-O9 -28°; C6-C7-O10-C11 96°; C7-O10-C11-F12 63°, 0.00
2: C1-S2-C5-C6 -108°; C5-C6-C7-C8 77°; C6-C7-C8-O9 -27°; C6-C7-O10-C11 124°; C7-O10-C11-F12 180°, 0.75
3: C1-S2-C5-C6 112°; C5-C6-C7-C8 83°; C6-C7-C8-O9 117°; C6-C7-O10-C11 142°; C7-O10-C11-F12 -66°, 6.91
4: C1-S2-C5-C6 -123°; C5-C6-C7-C8 80°; C6-C7-C8-O9 115°; C6-C7-O10-C11 145°; C7-O10-C11-F12 53°, 11.53